Reaction enthalpies from bond strengths, calculated (gas phase, 298.15 K, bond dissociation enthalpies in kcal/mol, machine-learned potential, ±0.5 kcal/mol)

COC(=O)C1CCCC1C + hydrogen peroxide, OO → methanol, CO + COC(=O)C1CCCC1O
Broken: C-C in COC(=O)C1CCCC1C 86.9, O-O in hydrogen peroxide, OO 50.1
Formed: C-O in methanol, CO 91.8, C-O in COC(=O)C1CCCC1O 95.1
ΔH = 137.0 - 186.9 = -49.9 kcal/mol